**Tautomeric equilibria (calculated, isolated molecules, 298.15 K, machine-learned potential, ±2 kJ/mol)**

tautomer A	tautomer B	ΔH (A to B) (kJ/mol)	ΔG (A to B) (kJ/mol)
C#CCCC(=O)N(C)C=[N+]([O-])O	C#CCCC(=O)N(C)C[N+](=O)[O-]	-60.1	-56.3
C#CCC=C(O)N(C)C[N+](=O)[O-]	C#CCCC(=O)N(C)C[N+](=O)[O-]	-100.4	-101.4
C#CCC=C(O)N(C)C=[N+]([O-])O	C#CCCC(=O)N(C)C[N+](=O)[O-]	-147.0	-148.7
C#CCCN(C)C(O)=C[Si](C)(C)C	C#CCCN(C)C(=O)C[Si](C)(C)C	-93.1	-95.1
C#CCCN(C)C(=C)O	C#CCCN(C)C(C)=O	-100.6	-105.3